Computed positions (Å) and forces (meV/Å, ±9), distorted molecules. Atoms in the order of the SMILES, hydrogens last

# C/C(=N/O)c1ccco1

Energy above the relaxed shape: 222 meV

16
positions, forces
C -0.734 2.121 0.467 44 29 -22
C 0.346 1.118 0.198 401 -368 -108
N 1.547 1.578 0.199 734 282 10
O 2.566 0.624 -0.058 -5421 -3022 -228
C -0.037 -0.262 -0.043 -44 -38 0
C 0.610 -1.426 -0.349 57 56 6
C -0.395 -2.430 -0.461 -4 -54 -4
C -1.577 -1.811 -0.215 1 -1 -8
O -1.385 -0.497 0.040 -24 12 -3
H -1.306 1.840 1.349 -1 -15 15
H -0.280 3.094 0.621 -1 7 3
H -1.427 2.169 -0.371 13 -8 8
H 3.319 1.081 -0.019 4231 3078 317
H 1.669 -1.537 -0.477 9 18 5
H -0.256 -3.471 -0.693 -1 24 6
H -2.595 -2.152 -0.187 6 0 3

# C1C[C@H]([C@H]2CO2)N1

Energy above the relaxed shape: 154 meV

16
positions, forces
C 1.220 1.708 -0.387 2074 -552 -521
C 0.196 0.817 -1.113 70 -16 5
C 0.287 -0.099 0.123 -18 11 -14
C -0.974 -0.686 0.660 14 29 -17
C -1.389 -2.034 0.281 3 -46 -41
O -0.829 -1.781 1.570 3 7 29
N 0.823 1.053 0.882 86 25 -145
H 1.066 2.785 -0.406 126 -33 -26
H 2.346 1.457 -0.728 -2362 547 687
H -0.779 1.296 -1.182 15 12 2
H 0.473 0.394 -2.073 -4 -3 -6
H 1.018 -0.901 -0.025 13 1 2
H -1.733 0.034 0.951 3 -6 3
H -0.757 -2.613 -0.384 -17 18 21
H -2.440 -2.290 0.279 4 2 6
H 1.575 0.837 1.522 -11 6 14

# CC(=O)/C=C\[C@H]1C[C@H]1NC(C)=O

Energy above the relaxed shape: 3439 meV

25
positions, forces
C -2.018 -1.042 3.564 -1895 -3554 3650
C -1.883 -0.326 2.340 -1029 1592 -455
O -2.862 0.113 1.698 1735 -770 528
C -0.491 -0.138 2.112 2194 3640 -7804
C -0.066 0.432 0.767 2265 -1834 4688
C -0.846 0.859 -0.340 -639 397 -1557
C -0.526 2.162 -1.118 3115 -1853 2097
C -0.260 0.813 -1.770 -3123 3457 3700
N 0.988 0.484 -1.898 9065 -59 -1880
C 1.489 -0.773 -2.002 -8575 -899 2180
C 2.772 -1.121 -2.342 6290 3893 -4559
O 0.574 -1.598 -1.752 1963 -804 -424
H -3.069 -1.143 3.857 -39 87 -271
H -1.683 -2.145 3.475 -74 1777 57
H -1.565 -0.610 4.490 269 -140 -1123
H 0.345 -0.252 2.764 -151 -598 659
H 1.099 0.488 0.591 -2342 -33 551
H -1.866 0.603 -0.299 -1058 -129 89
H -1.262 2.813 -1.372 -2351 1181 -954
H 0.317 2.721 -0.649 -378 -742 -755
H -0.886 0.555 -2.510 -2435 -1119 -2245
H 1.695 1.103 -2.269 -563 970 226
H 3.200 -1.840 -1.793 883 -3129 1881
H 2.966 -1.316 -3.463 -910 -143 1664
H 3.624 -0.270 -2.230 -2214 -1190 53

# C=C[C@H](OC/C=C\[S@](C)=O)[Si](C)(C)C

Energy above the relaxed shape: 7070 meV

34
positions, forces
C 0.274 -2.126 -1.241 -2631 -1602 -5857
C -0.092 -0.880 -1.514 -232 -871 -5314
C 0.207 0.195 -0.663 -1681 3651 755
O -1.056 1.076 -0.595 1747 -67 423
C -2.038 0.487 0.231 -2016 1262 -1336
C -1.722 0.547 1.724 -1876 4147 -5720
C -1.469 -0.455 2.399 1635 -7040 6789
S -1.446 -2.293 2.047 -19328 8764 -8000
C -2.456 -2.835 3.218 -7605 -3001 -5982
O -0.231 -2.646 2.108 21139 -6570 2550
Si 1.540 1.410 -1.295 -182 -3315 -2088
C 3.127 0.330 -1.306 355 1166 1957
C 1.665 2.727 -0.176 1709 3474 4752
C 0.954 1.924 -3.051 4701 2697 4402
H 0.571 -2.477 -0.361 1334 -1087 3664
H 0.027 -2.958 -2.060 827 1848 1852
H -0.418 -0.583 -2.749 742 -933 3964
H 0.354 -0.142 0.334 541 -343 994
H -2.262 -0.470 -0.239 44 -612 914
H -2.978 1.108 -0.026 1265 -747 786
H -1.771 1.536 2.106 415 719 465
H -1.158 -0.433 3.485 -351 626 -919
H -2.654 -3.920 3.038 808 534 77
H -2.138 -2.716 4.070 2670 1422 9289
H -3.575 -2.496 2.984 2566 114 719
H 3.362 -0.095 -0.226 -756 463 -2341
H 4.041 0.897 -1.582 -564 -272 -37
H 2.903 -0.388 -2.070 333 -957 -62
H 1.904 2.387 0.885 54 -727 -1168
H 0.734 3.178 0.157 -395 538 -886
H 2.497 3.530 -0.165 -1426 -1028 -937
H 1.881 2.596 -3.174 -787 -767 -521
H 1.001 1.228 -3.766 -687 -2319 -2744
H 0.267 2.677 -2.889 -2371 835 -441

# O=C(OC(F)(F)F)C(=O)[C@H]1CO1

Energy above the relaxed shape: 353 meV

15
positions, forces
O -1.256 -0.760 -0.386 9 -2 -73
C -0.493 -0.302 0.406 -166 -15 370
O -0.800 0.600 1.383 -94 40 12
C -2.106 1.033 1.475 -1 13 -18
F -2.495 1.642 0.371 6 -5 5
F -2.930 0.035 1.731 6 -3 2
F -2.145 1.890 2.473 -1 13 20
C 0.979 -0.702 0.523 -1637 -116 591
O 1.373 -1.261 1.513 270 67 -221
C 1.733 -0.370 -0.665 5960 -548 1629
C 1.334 -0.522 -2.018 -1022 -417 -1454
O 1.395 0.754 -1.394 -897 916 -401
H 2.902 -0.440 -0.450 -2475 -6 -352
H 0.337 -0.907 -2.180 -50 164 -265
H 2.064 -0.683 -2.799 92 -100 152

# CC(=O)Nc1ccc(P(C)C)s1

Energy above the relaxed shape: 3595 meV

24
positions, forces
C -1.497 4.247 -0.637 -1522 146 -3873
C -0.777 2.873 -0.614 -5951 2382 2431
O 0.360 2.838 -0.708 6774 -792 -1388
N -1.560 1.873 -0.148 -4578 -667 994
C -1.327 0.554 0.217 8324 6728 -3898
C -2.004 -0.433 0.497 -12229 -2606 3493
C -1.469 -1.622 0.763 5314 -553 -1194
C -0.123 -1.617 0.476 1442 1712 -1241
P 1.191 -2.839 0.362 -817 -1766 2232
C 2.460 -2.146 1.450 4797 -31 -1550
C 1.965 -2.839 -1.244 -3198 1324 -1976
S 0.356 0.028 -0.066 -911 -834 879
H -1.197 4.943 0.050 1315 933 2484
H -1.155 4.800 -1.565 -342 -964 585
H -2.613 4.397 -0.651 876 -1074 -26
H -2.560 2.122 0.035 1463 -24 -490
H -3.215 -0.327 0.756 3053 -27 -892
H -1.880 -2.479 1.024 -2356 -3491 1270
H 2.944 -1.163 1.058 -1003 -1368 604
H 3.477 -2.899 1.467 -2871 1705 -220
H 2.245 -2.017 2.477 -721 80 916
H 1.046 -3.174 -1.892 1777 550 757
H 2.298 -1.863 -1.654 239 -738 290
H 2.638 -3.648 -1.245 1123 -622 -183

# N#Cc1ccc([C@H](CO)CC=O)cc1

Energy above the relaxed shape: 2213 meV

25
positions, forces
N -0.968 -5.056 -2.491 779 5712 2301
C -0.805 -3.924 -2.042 -904 -7190 -2905
C -0.573 -2.633 -1.553 2626 -3615 3976
C -1.167 -1.618 -2.129 915 3794 1585
C -0.931 -0.377 -1.556 34 1638 1677
C -0.181 -0.183 -0.317 -1422 -28 -4236
C -0.019 1.198 0.183 3344 1212 2251
C 1.534 1.679 0.213 -2738 -22 -1275
O 2.215 0.978 1.155 -747 -1267 1533
C -0.562 1.374 1.629 -1612 -5179 -956
C -0.785 2.646 2.195 3036 4758 -5611
O -0.477 3.666 1.483 -1385 -2288 2535
C 0.479 -1.293 0.145 -1557 -902 -253
C 0.231 -2.559 -0.328 -1217 1300 -2985
H -1.764 -1.764 -2.925 -1848 -185 -2671
H -1.400 0.505 -1.991 81 -157 89
H -0.386 1.944 -0.466 -1199 516 -728
H 1.930 1.511 -0.751 460 -554 -1392
H 1.524 2.756 0.289 -16 391 831
H 3.086 1.286 1.223 1729 593 146
H -1.603 0.872 1.517 1152 631 694
H -0.025 0.676 2.355 -561 918 -877
H -1.062 2.746 3.159 -1275 439 3327
H 0.996 -1.169 1.001 2020 163 2627
H 0.668 -3.433 0.074 305 -675 315

# F/C=C/[C@H]1C[C@@H]1CF

Energy above the relaxed shape: 3429 meV

16
positions, forces
F 3.647 -0.009 -0.007 1491 -1491 680
C 2.431 -0.630 -0.103 -393 11061 -2945
C 1.584 0.465 -0.553 -290 -8667 2662
C 0.209 0.010 -0.622 -3634 2177 -874
C -0.314 -1.194 0.111 -1578 6818 -2040
C -0.913 0.331 0.550 4332 -4130 -3024
C -2.174 0.782 0.042 -3390 945 3697
F -2.080 2.229 -0.145 -334 -1915 -700
H 2.420 -1.580 0.167 -509 -3933 819
H 1.832 1.449 -0.597 1217 2316 -335
H -0.338 0.459 -1.569 984 -1744 1544
H -0.978 -1.801 -0.305 -2718 -2310 -2012
H 0.241 -1.638 0.785 2823 -1681 3396
H -0.432 0.537 1.458 -183 947 1200
H -2.661 0.167 -0.792 987 1485 846
H -2.899 0.718 1.053 1196 120 -2911